## Calculated geometry (gas phase, Å, at the energy minimum)

21
C7H11NO2
H 0.3852 1.0830 2.3421
N -1.5584 2.4315 -1.3046
O -0.3444 -0.9285 -0.7625
H 0.2999 1.1338 0.5748
H 2.3771 1.5971 -0.4819
C 0.3411 -1.4679 0.3390
C 2.8919 1.1183 0.3412
H 2.7328 0.0912 2.1659
H -3.4171 -0.0836 -1.6540
C 0.7182 0.5962 1.4275
H 1.3860 -1.5000 0.0318
H -0.0282 -2.4680 0.5746
H -2.0239 -0.5815 0.3884
H -2.1333 -1.9597 -0.7275
C 2.2107 0.5769 1.3495
H 3.9721 1.1067 0.3172
C -1.7470 -0.9434 -0.6028
C -2.3289 -0.0431 -1.6780
H -1.9964 -0.3782 -2.6592
C -1.9026 1.3432 -1.4862
O 0.1653 -0.7238 1.5047

Structure: C=CCOCOCCC#N

13
C3H6FN3
N 0.1713 -1.1415 -0.8490
C -1.0806 0.9427 -0.6350
H 1.7584 0.0010 0.9555
N -0.7656 -0.4350 1.2650
H 0.7262 -0.8246 -1.6351
C 1.1402 0.6880 0.3798
H -0.6711 -1.5657 -1.2150
N -1.8133 1.6546 -1.1768
H -0.3118 -1.2867 1.5709
F 1.8235 1.0301 -0.7714
C -0.1576 -0.0224 0.0168
H -1.7498 -0.6299 1.1462
H 0.9302 1.5895 0.9482

Structure: N#CC(N)(N)CF

28
C10H16F2
H -0.8787 1.9116 2.9723
C 1.0845 0.6054 -2.0046
H -3.0079 1.2061 0.8316
H -1.2631 -1.8178 -1.2031
C 0.5776 -0.6823 -1.3461
C -0.7873 1.1064 0.8930
H 2.1450 0.7506 -1.7995
H 1.0283 -2.8022 -1.4967
F 1.3945 0.9678 2.9876
F -0.2267 -0.4413 3.3605
H 0.9515 0.5445 -3.0860
H 1.5046 -0.9629 2.5308
C -2.1786 0.9386 1.4689
H 0.5515 1.4851 -1.6488
H 1.1950 -1.9170 -3.0155
H -1.0542 -0.9563 -2.7318
C -0.9085 -0.8900 -1.6525
C 0.8413 -0.6580 0.1462
H -0.7676 1.5549 -0.0875
H -2.3414 0.0889 2.1128
C 1.3545 -1.8599 -1.9386
C 0.7864 -0.1465 2.4899
H 2.4249 -1.7509 -1.7593
H -1.5262 -0.0792 -1.2743
H 1.6168 -1.3439 0.4762
C 0.2677 0.0849 1.1058
H -1.4992 3.0399 1.6877
C -1.2847 2.0238 1.9812

Structure: CC(C)(C)/C=C(/C(F)F)C1CC1

22
C9H10O2S
C 0.6257 -0.8463 1.4959
H 1.6459 1.6685 3.5258
C 0.7809 1.9246 1.5770
H 1.5030 -0.8017 3.4516
H 0.8364 3.0035 1.6058
C 0.2523 1.2909 0.4588
S 0.1274 -1.5673 -3.4779
H -3.5183 -0.3907 -0.6518
O -2.6899 -0.8278 -0.4161
H -0.1082 1.8787 -0.3758
C -1.7281 -0.2494 -1.1546
H -0.9151 -0.8005 -3.8146
C 0.5922 -0.6217 -2.0040
C -0.3604 -0.8001 -0.8254
C 0.1727 -0.1016 0.4099
H 0.6846 0.4301 -2.2630
O -1.9529 0.6240 -1.9534
H 0.5597 -1.9261 1.4665
H -0.4764 -1.8613 -0.6074
H 1.5771 -0.9878 -1.7189
C 1.2355 1.1744 2.6568
C 1.1559 -0.2125 2.6148

Structure: O=C(O)[C@@H](CS)c1ccccc1

26
C11H12O2S
H -2.1927 -0.9262 2.9171
C -0.9948 -0.9445 1.1450
H -4.3285 -0.6203 1.7061
C -1.0084 -0.8594 -0.2417
H -0.0594 -1.0440 1.6758
H 2.7165 1.8810 -1.9541
C -2.2016 -0.6801 -0.9348
H 1.0594 -2.4050 0.1020
H -0.3189 1.8873 -0.4778
C 2.4883 -1.0587 -0.6049
C -2.2003 -0.8629 1.8381
H -4.3203 -0.4528 -0.7673
H 0.2019 2.5694 1.1633
O 0.1323 -0.8954 -1.0051
C -3.3990 -0.6867 1.1600
H 3.2823 -1.6781 -0.2151
C -3.3931 -0.5916 -0.2297
C 1.7331 1.7778 -0.0629
H 1.2199 0.9148 -1.9410
C 0.4710 2.0965 0.2297
C 2.1171 1.1740 -1.3840
H -2.1763 -0.6168 -2.0132
S 3.0454 2.1726 1.0468
C 1.2351 -1.4883 -0.4442
O 2.9746 0.0394 -1.2401
H 3.9168 1.2978 0.5319

Structure: C=C(S)CO/C=C\Oc1ccccc1

36
C13H20N2S
H -0.3916 4.0118 -1.4996
H -1.1483 -1.4883 0.6453
H 1.0936 -2.7159 -1.0018
C 0.5062 -3.7009 0.7999
H 1.4568 -4.2408 0.8235
C -0.6348 3.2907 -0.7154
H 1.3603 3.3679 0.1438
H 0.1168 2.8103 1.2623
H -2.7694 3.3851 -1.1137
C 0.0738 0.4373 -3.1195
H 1.8374 -0.5836 0.0442
C 0.3254 3.5104 0.4527
C 0.9944 -2.6746 2.9366
H -0.8430 -3.1215 2.2251
C -0.4635 1.9136 -1.3063
N 0.0917 -3.5064 2.1860
H 1.9752 -3.1518 2.9500
H 2.6702 -1.9942 0.6950
H -0.9688 0.8320 0.4940
C -0.6791 0.7651 -0.5469
H -2.2023 4.5400 0.0992
C 1.7018 -1.4943 0.6259
H 0.2190 4.5210 0.8463
H 0.3721 0.2775 -4.1482
H -2.3630 2.8333 0.5114
H 0.6449 -2.5688 3.9607
C -0.0788 1.7296 -2.6298
S 1.2101 -0.9761 2.2910
C 0.6823 -2.4250 -0.0306
H -0.2230 -4.3545 0.3200
H -1.3032 -2.4389 -0.8392
H 0.1033 2.5784 -3.2752
C -0.6624 -1.7405 -0.2976
C -0.5000 -0.4923 -1.1156
C -2.0806 3.5263 -0.2819
N -0.1235 -0.6621 -2.3915

Structure: CC(C)c1ccnc(C[C@@H]2CNCSC2)c1